Relaxed molecules, calculated positions (Å). Atoms in the order of the SMILES, hydrogens last

atom,x (Å),y (Å),z (Å)
C1,1.47,-1.01,-0.07
C2,0.26,-0.15,-0.03
C3,-0.92,-0.25,0.68
C4,-1.66,0.88,0.27
Cl5,-3.22,1.31,0.81
N6,-1.03,1.63,-0.61
N7,0.14,0.98,-0.78
H8,1.64,-1.41,-1.07
H9,1.34,-1.85,0.61
H10,2.36,-0.46,0.23
H11,-1.20,-1.01,1.38
H12,0.82,1.36,-1.42

Bonds of each atom but hydrogen, with their lengths:
C1: C2 1.49, H8 1.09, H9 1.09, H10 1.09
C2: C1 1.49, C3 1.38, N7 1.36
C3: C2 1.38, C4 1.41, H11 1.07
C4: C3 1.41, Cl5 1.71, N6 1.32
Cl5: C4 1.71
N6: C4 1.32, N7 1.35
N7: C2 1.36, N6 1.35, H12 1.01

Aromatic bonds: C2:C3, C2:N7, C3:C4, C4:N6, N6:N7

SMILES: Cc1cc(Cl)n[nH]1


atom,x (Å),y (Å),z (Å)
C1,3.63,-1.07,-0.02
C2,2.31,-1.25,-0.03
C3,1.56,-1.77,-1.18
C4,0.35,-2.65,-0.96
C5,0.16,-1.26,-1.48
C6,-0.47,-0.21,-0.64
C7,0.04,1.09,-0.63
C8,-0.55,2.09,0.13
C9,-1.68,1.82,0.91
C10,-2.31,2.89,1.75
C11,-2.20,0.53,0.89
C12,-1.60,-0.47,0.13
H13,4.23,-1.30,-0.89
H14,4.14,-0.69,0.86
H15,1.73,-1.01,0.86
H16,2.17,-2.00,-2.05
H17,0.07,-2.82,0.07
H18,0.20,-3.48,-1.62
H19,-0.06,-1.18,-2.54
H20,0.93,1.32,-1.22
H21,-0.14,3.09,0.13
H22,-2.24,3.87,1.27
H23,-1.80,2.97,2.72
H24,-3.36,2.68,1.94
H25,-3.08,0.30,1.48
H26,-2.01,-1.47,0.13

Bonds of each atom but hydrogen, with their lengths:
C1: C2 1.33, H13 1.08, H14 1.09
C2: C1 1.33, C3 1.47, H15 1.09
C3: C2 1.47, C4 1.51, C5 1.52, H16 1.09
C4: C3 1.51, C5 1.50, H17 1.08, H18 1.07
C5: C3 1.52, C4 1.50, C6 1.48, H19 1.09
C6: C5 1.48, C7 1.40, C12 1.39
C7: C6 1.40, C8 1.39, H20 1.09
C8: C7 1.39, C9 1.40, H21 1.08
C9: C8 1.40, C10 1.50, C11 1.39
C10: C9 1.50, H22 1.09, H23 1.10, H24 1.09
C11: C9 1.39, C12 1.39, H25 1.08
C12: C6 1.39, C11 1.39, H26 1.08

Double bond: C1=C2
Aromatic bonds: C6:C7, C6:C12, C7:C8, C8:C9, C9:C11, C11:C12

SMILES: C=C[C@H]1C[C@H]1c1ccc(C)cc1